Conformers (computed, gas phase, atoms numbered as in the SMILES, hydrogens last, machine-learned potential, ±0.4 kJ/mol):

CCC(=O)C(=O)COC

conformer,shape,ΔE (kJ/mol)
1,C1-C2-C3-O4 1°; C2-C3-C5-O6 0°; C3-C5-C7-O8 -177°; C5-C7-O8-C9 -76°,0.00
2,C1-C2-C3-O4 0°; C2-C3-C5-O6 0°; C3-C5-C7-O8 -180°; C5-C7-O8-C9 -180°,3.28
3,C1-C2-C3-O4 100°; C2-C3-C5-O6 -5°; C3-C5-C7-O8 178°; C5-C7-O8-C9 76°,3.75
4,C1-C2-C3-O4 -100°; C2-C3-C5-O6 2°; C3-C5-C7-O8 -177°; C5-C7-O8-C9 -77°,3.78
5,C1-C2-C3-O4 3°; C2-C3-C5-O6 44°; C3-C5-C7-O8 52°; C5-C7-O8-C9 -169°,4.97

19
CCC(=O)C(=O)COC conformer 1, 0.00 kJ/mol
C -0.0080 -2.6818 2.1129
C -0.5532 -1.8381 0.9769
C 0.1155 -0.4978 0.8788
O 1.0075 -0.1232 1.6081
C -0.3786 0.4451 -0.2285
O -1.2644 0.1000 -0.9731
C 0.3124 1.7931 -0.2950
O -0.2140 2.6401 -1.2676
C 0.1913 2.2907 -2.5779
H -0.5124 -3.6449 2.1454
H 1.0593 -2.8540 1.9916
H -0.1506 -2.1841 3.0696
H -1.6272 -1.6636 1.0711
H -0.4380 -2.3303 0.0082
H 0.1967 2.2762 0.6756
H 1.3877 1.6209 -0.4309
H -0.1944 1.3135 -2.8683
H 1.2828 2.2909 -2.6540
H -0.2124 3.0475 -3.2430

19
CCC(=O)C(=O)COC conformer 2, 3.28 kJ/mol
C 1.3392 -3.0689 1.1997
C 0.4627 -1.8552 1.4406
C 0.4411 -0.9170 0.2696
O 1.0532 -1.0941 -0.7610
C -0.4210 0.3454 0.4121
O -1.0464 0.5492 1.4223
C -0.4100 1.2632 -0.7841
O -1.2180 2.3696 -0.5331
C -1.2368 3.2482 -1.6366
H 1.3318 -3.7216 2.0697
H 0.9906 -3.6353 0.3389
H 2.3662 -2.7713 0.9991
H 0.7856 -1.2798 2.3112
H -0.5721 -2.1286 1.6587
H 0.6302 1.5477 -0.9907
H -0.7491 0.6913 -1.6579
H -1.6395 2.7557 -2.5264
H -0.2327 3.6180 -1.8640
H -1.8753 4.0836 -1.3681

19
CCC(=O)C(=O)COC conformer 3, 3.75 kJ/mol
C -1.2033 2.3367 -0.8061
C -0.8364 1.2659 -1.8373
C -0.8150 -0.0877 -1.1903
O -1.7135 -0.8973 -1.2715
C 0.4174 -0.4430 -0.3422
O 1.3618 0.3081 -0.2891
C 0.3481 -1.7735 0.3821
O 1.5042 -2.0795 1.0960
C 1.6189 -1.3442 2.2996
H -1.2396 3.3148 -1.2802
H -2.1807 2.1332 -0.3712
H -0.4653 2.3759 -0.0073
H 0.1481 1.4797 -2.2508
H -1.5716 1.2341 -2.6384
H -0.5459 -1.7690 1.0193
H 0.1925 -2.5533 -0.3637
H 2.5020 -1.7155 2.8099
H 1.7361 -0.2776 2.1074
H 0.7423 -1.5078 2.9338

19
CCC(=O)C(=O)COC conformer 4, 3.78 kJ/mol
C 0.2505 -2.7573 -0.2272
C 1.4384 -1.8330 -0.5099
C 0.9530 -0.4848 -0.9552
O 0.9093 -0.1216 -2.1108
C 0.4502 0.4751 0.1356
O 0.4954 0.1557 1.2995
C -0.0713 1.8110 -0.3573
O -0.4506 2.6691 0.6723
C -1.7016 2.3282 1.2388
H -0.3846 -2.3433 0.5533
H -0.3468 -2.9031 -1.1257
H 0.6055 -3.7292 0.1073
H 2.0615 -2.2366 -1.3049
H 2.0306 -1.7154 0.3964
H -0.8879 1.6221 -1.0657
H 0.7259 2.2923 -0.9244
H -2.4863 2.3506 0.4768
H -1.9167 3.0765 1.9949
H -1.6747 1.3435 1.7062

CC(C)N1CCN(c2ccccc2)CC1

conformer,shape,ΔE (kJ/mol)
1,C1-C2-N4-C5 71°; C6-N7-C8-C9 -175°,0.00
2,C1-C2-N4-C5 158°; C6-N7-C8-C9 176°,0.36
3,C1-C2-N4-C5 -172°; C6-N7-C8-C9 -177°,1.63
4,C1-C2-N4-C5 -46°; C6-N7-C8-C9 32°,1.69
5,C1-C2-N4-C5 46°; C6-N7-C8-C9 176°,2.05

CSC[P@@](C)c1cc(N(C)[C@@H](C)Cl)cc(C[C@H](O)P(C)C)c1Cl

conformer,shape,ΔE (kJ/mol)
1,C1-S2-C3-P4 73°; S2-C3-P4-C5 79°; C3-P4-C6-C7 -105°; C7-C8-N9-C10 -139°; C8-N9-C11-C12 158°,0.00
2,C1-S2-C3-P4 -90°; S2-C3-P4-C5 -53°; C3-P4-C6-C7 -100°; C7-C8-N9-C10 44°; C8-N9-C11-C12 156°,4.90
3,C1-S2-C3-P4 73°; S2-C3-P4-C5 80°; C3-P4-C6-C7 129°; C7-C8-N9-C10 163°; C8-N9-C11-C12 164°,16.31
4,C1-S2-C3-P4 -166°; S2-C3-P4-C5 87°; C3-P4-C6-C7 131°; C7-C8-N9-C10 44°; C8-N9-C11-C12 159°,16.49
5,C1-S2-C3-P4 -72°; S2-C3-P4-C5 -178°; C3-P4-C6-C7 126°; C7-C8-N9-C10 -14°; C8-N9-C11-C12 164°,18.72

CSC[P@@](C)c1cc(N(C)[C@H](C)Cl)cc(C[C@@H](O)P(C)C)c1Cl

conformer,shape,ΔE (kJ/mol)
1,C1-S2-C3-P4 -90°; S2-C3-P4-C5 -52°; C3-P4-C6-C7 -102°; C7-C8-N9-C10 122°; C8-N9-C11-C12 48°,0.00
2,C1-S2-C3-P4 171°; S2-C3-P4-C5 -63°; C3-P4-C6-C7 -110°; C7-C8-N9-C10 133°; C8-N9-C11-C12 51°,5.22
3,C1-S2-C3-P4 74°; S2-C3-P4-C5 76°; C3-P4-C6-C7 4°; C7-C8-N9-C10 134°; C8-N9-C11-C12 51°,9.40
4,C1-S2-C3-P4 -176°; S2-C3-P4-C5 77°; C3-P4-C6-C7 3°; C7-C8-N9-C10 130°; C8-N9-C11-C12 50°,17.59
5,C1-S2-C3-P4 -71°; S2-C3-P4-C5 -180°; C3-P4-C6-C7 119°; C7-C8-N9-C10 126°; C8-N9-C11-C12 49°,20.98